Conformers, computed (isolated molecules, atoms numbered as in the SMILES, hydrogens last, ±0.1 kcal/mol)

F/C=C\CC1CC1

conformer: shape | energy above the lowest (kcal/mol)
1: C2-C3-C4-C5 120°; C3-C4-C5-C6 153° | 0.00
2: C2-C3-C4-C5 119°; C3-C4-C5-C6 -83° | 0.14
3: C2-C3-C4-C5 103°; C3-C4-C5-C6 30° | 0.81
4: C2-C3-C4-C5 0°; C3-C4-C5-C6 -85° | 2.05

COC(=O)[C@@H]1NC[C@@H]([C@@H](O)OC(=O)[C@H]2CCCO2)C[C@H]1F

1: C1-O2-C3-O4 2°; O2-C3-C5-N6 -131°; C7-C8-C9-O10 -178°; C8-C9-O10-H31 -171°; C8-C9-O11-C12 174°; C3 on C5 equatorial; C9 on C8 equatorial; F21 on C20 equatorial; hydrogen bond O10-H···O13 2.17 Å | 0.00
2: C1-O2-C3-O4 0°; O2-C3-C5-N6 57°; C7-C8-C9-O10 -178°; C8-C9-O10-H31 -172°; C8-C9-O11-C12 175°; C3 on C5 equatorial; C9 on C8 equatorial; F21 on C20 equatorial; hydrogen bond O10-H···O13 2.15 Å | 1.45
3: C1-O2-C3-O4 1°; O2-C3-C5-N6 -159°; C7-C8-C9-O10 -174°; C8-C9-O10-H31 -172°; C8-C9-O11-C12 173°; hydrogen bond O10-H···O13 2.18 Å | 3.34
4: C1-O2-C3-O4 -1°; O2-C3-C5-N6 119°; C7-C8-C9-O10 -178°; C8-C9-O10-H31 59°; C8-C9-O11-C12 -74°; C3 on C5 equatorial; C9 on C8 equatorial; F21 on C20 equatorial; hydrogen bond O10-H···O13 2.06 Å | 3.59

COC(=O)[C@@H]1NC[C@@H]([C@H](O)OC(=O)[C@@H]2CCCO2)C[C@@H]1F

1: C1-O2-C3-O4 1°; O2-C3-C5-N6 -165°; C7-C8-C9-O10 -177°; C8-C9-O10-H31 171°; C8-C9-O11-C12 -174°; C3 on C5 equatorial; C9 on C8 equatorial; F21 on C20 axial; hydrogen bond O10-H···O13 2.17 Å | 0.00
2: C1-O2-C3-O4 2°; O2-C3-C5-N6 -166°; C7-C8-C9-O10 -178°; C8-C9-O10-H31 172°; C8-C9-O11-C12 -173°; C3 on C5 equatorial; C9 on C8 equatorial; F21 on C20 axial; hydrogen bond O10-H···O13 2.16 Å | 0.34
3: C1-O2-C3-O4 3°; O2-C3-C5-N6 -177°; C7-C8-C9-O10 58°; C8-C9-O10-H31 -29°; C8-C9-O11-C12 -85°; hydrogen bond O10-H···N6 1.92 Å | 2.53
4: C1-O2-C3-O4 2°; O2-C3-C5-N6 -177°; C7-C8-C9-O10 58°; C8-C9-O10-H31 -29°; C8-C9-O11-C12 -82°; hydrogen bond O10-H···N6 1.92 Å | 3.11
5: C1-O2-C3-O4 1°; O2-C3-C5-N6 -166°; C7-C8-C9-O10 -177°; C8-C9-O10-H31 169°; C8-C9-O11-C12 -113°; C3 on C5 equatorial; C9 on C8 equatorial; F21 on C20 axial | 3.90

COC(=O)[C@@H]1NC[C@@H]([C@H](O)OC(=O)[C@H]2CCCO2)C[C@H]1F

1: C1-O2-C3-O4 1°; O2-C3-C5-N6 58°; C7-C8-C9-O10 56°; C8-C9-O10-H31 171°; C8-C9-O11-C12 -176°; C3 on C5 equatorial; C9 on C8 equatorial; F21 on C20 equatorial; hydrogen bond O10-H···O13 2.14 Å | 0.00
2: C1-O2-C3-O4 0°; O2-C3-C5-N6 -42°; C7-C8-C9-O10 -60°; C8-C9-O10-H31 172°; C8-C9-O11-C12 -177°; C3 on C5 axial; C9 on C8 axial; F21 on C20 axial; hydrogen bond O10-H···O13 2.14 Å | 0.52
3: C1-O2-C3-O4 0°; O2-C3-C5-N6 -43°; C7-C8-C9-O10 -64°; C8-C9-O10-H31 172°; C8-C9-O11-C12 -177°; C3 on C5 axial; C9 on C8 axial; F21 on C20 axial; hydrogen bond O10-H···O13 2.13 Å | 0.71
4: C1-O2-C3-O4 0°; O2-C3-C5-N6 -166°; C7-C8-C9-O10 -65°; C8-C9-O10-H31 171°; C8-C9-O11-C12 -177°; C3 on C5 axial; C9 on C8 axial; F21 on C20 axial; hydrogen bond O10-H···O13 2.15 Å | 0.89
5: C1-O2-C3-O4 0°; O2-C3-C5-N6 -43°; C7-C8-C9-O10 -63°; C8-C9-O10-H31 -54°; C8-C9-O11-C12 -155°; C3 on C5 axial; C9 on C8 axial; F21 on C20 axial | 3.49